# Enthalpies of homolysis (computed, gas phase, 298.15 K, some bonds left out, ±0.5 kcal/mol)

## COCC(=O)OCCl

bond  radicals formed                          enthalpy of homolysis (kcal/mol)
C-H   COCC(=O)O[CH]Cl + hydrogen atom ([H])    98.0
C-H   [CH2]OCC(=O)OCCl + hydrogen atom ([H])   97.6
C-O   COC[C]=O + [O]CCl                        94.6
C-C   [CH2]OC + O=[C]OCCl                      87.8
C-H   CO[CH]C(=O)OCCl + hydrogen atom ([H])    86.5
C-O   COCC([O])=O + [CH2]Cl                    86.4
C-O   methyl radical ([CH3]) + [O]CC(=O)OCCl   85.0
C-Cl  [CH2]OC(=O)COC + chlorine atom ([Cl])    81.7
C-O   methoxy radical (C[O]) + [CH2]C(=O)OCCl  78.3

## CC(=O)COC(=O)CCc1ccccc1

bond  radicals formed                                      enthalpy of homolysis (kcal/mol)
C-H   CC(=O)COC(=O)CCc1cc[c]cc1 + hydrogen atom ([H])      112.8
C-H   CC(=O)COC(=O)CCc1c[c]ccc1 + hydrogen atom ([H])      112.5
C-H   CC(=O)COC(=O)CCc1[c]cccc1 + hydrogen atom ([H])      112.4
C-C   [CH2]CC(=O)OCC(C)=O + phenyl radical ([c]1ccccc1)    103.2
C-O   CC(=O)C[O] + O=[C]CCc1ccccc1                         99.6
C-H   [CH2]C(=O)COC(=O)CCc1ccccc1 + hydrogen atom ([H])    96.5
C-C   CC(=O)CO[C]=O + [CH2]Cc1ccccc1                       96.4
C-H   CC(=O)COC(=O)[CH]Cc1ccccc1 + hydrogen atom ([H])     95.1
C-H   CC(=O)[CH]OC(=O)CCc1ccccc1 + hydrogen atom ([H])     89.3
C-H   CC(=O)COC(=O)C[CH]c1ccccc1 + hydrogen atom ([H])     88.5
C-C   methyl radical ([CH3]) + O=[C]COC(=O)CCc1ccccc1      85.6
C-O   [CH2]C(C)=O + [O]C(=O)CCc1ccccc1                     82.6
C-C   acetyl radical (C[C]=O) + [CH2]OC(=O)CCc1ccccc1      82.1
C-C   [CH2]C(=O)OCC(C)=O + benzyl radical ([CH2]c1ccccc1)  74.8

## CCOc1cc(Br)sn1

bond  radicals formed                             enthalpy of homolysis (kcal/mol)
C-H   CCOc1[c]c(Br)sn1 + hydrogen atom ([H])      118.7
C-O   CC[O] + Brc1c[c]ns1                         105.6
C-H   [CH2]COc1cc(Br)sn1 + hydrogen atom ([H])    102.8
C-H   C[CH]Oc1cc(Br)sn1 + hydrogen atom ([H])     97.7
C-C   methyl radical ([CH3]) + [CH2]Oc1cc(Br)sn1  90.4
C-Br  CCOc1c[c]sn1 + bromine atom ([Br])          82.9
C-O   ethyl radical ([CH2]C) + [O]c1cc(Br)sn1     71.7

## C#CCC(C(=O)NCF)C(F)(F)F

bond  radicals formed                                   enthalpy of homolysis (kcal/mol)
C-H   [C]#CCC(C(=O)NCF)C(F)(F)F + hydrogen atom ([H])   133.7
C-F   C#CCC([C](F)F)C(=O)NCF + fluorine atom ([F])      125.4
C-C   [C]#C + [CH2]C(C(=O)NCF)C(F)(F)F                  124.7
N-H   C#CCC(C(=O)[N]CF)C(F)(F)F + hydrogen atom ([H])   110.1
C-F   C#CCC(C(=O)N[CH2])C(F)(F)F + fluorine atom ([F])  108.5
C-N   C#CCC(C([NH])=O)C(F)(F)F + [CH2]F                 102.0
C-H   C#CCC(C(=O)N[CH]F)C(F)(F)F + hydrogen atom ([H])  98.9
C-H   C#CC[C](C(=O)NCF)C(F)(F)F + hydrogen atom ([H])   97.4
C-N   C#CCC([C]=O)C(F)(F)F + [NH]CF                     97.3
C-C   C#CC[CH]C(=O)NCF + F[C](F)F                       90.6
C-H   C#C[CH]C(C(=O)NCF)C(F)(F)F + hydrogen atom ([H])  90.2
C-C   C#CC[CH]C(F)(F)F + O=[C]NCF                       86.3
C-C   C#C[CH2] + O=C([CH]C(F)(F)F)NCF                   76.5

## CC(=O)Nc1ccnc(C(C)C)c1

bond  radicals formed                                   enthalpy of homolysis (kcal/mol)
C-H   CC(=O)Nc1[c]cnc(C(C)C)c1 + hydrogen atom ([H])    113.8
C-H   CC(=O)Nc1[c]c(C(C)C)ncc1 + hydrogen atom ([H])    112.9
C-N   CC([NH])=O + CC(C)c1c[c]ccn1                      110.2
C-H   CC(=O)Nc1c[c]nc(C(C)C)c1 + hydrogen atom ([H])    107.0
C-H   [CH2]C(C)c1cc(NC(C)=O)ccn1 + hydrogen atom ([H])  102.3
N-H   CC(=O)[N]c1ccnc(C(C)C)c1 + hydrogen atom ([H])    100.4
C-C   CC(=O)Nc1c[c]ncc1 + isopropyl radical (C[CH]C)    98.3
C-H   [CH2]C(=O)Nc1ccnc(C(C)C)c1 + hydrogen atom ([H])  98.0
C-C   methyl radical ([CH3]) + CC(C)c1cc(N[C]=O)ccn1    88.3
C-H   C[C](C)c1cc(NC(C)=O)ccn1 + hydrogen atom ([H])    86.9
C-N   acetyl radical (C[C]=O) + CC(C)c1cc([NH])ccn1     86.5
C-C   C[CH]c1cc(NC(C)=O)ccn1 + methyl radical ([CH3])   77.6

## CC(=O)c1c[nH]c2cc(CO)ccc12

bond  radicals formed                                          enthalpy of homolysis (kcal/mol)
C-H   CC(=O)c1[c][nH]c2cc(CO)ccc12 + hydrogen atom ([H])       118.7
C-H   CC(=O)c1c[nH]c2[c]c(CO)ccc12 + hydrogen atom ([H])       114.1
C-H   CC(=O)c1c[nH]c2cc(CO)c[c]c12 + hydrogen atom ([H])       113.0
C-H   CC(=O)c1c[nH]c2cc(CO)[c]cc12 + hydrogen atom ([H])       113.0
C-C   acetyl radical (C[C]=O) + OCc1ccc2[c]c[nH]c2c1           107.6
O-H   CC(=O)c1c[nH]c2cc(C[O])ccc12 + hydrogen atom ([H])       104.2
C-C   CC(=O)c1c[nH]c2c[c]ccc12 + [CH2]O                        99.4
C-H   [CH2]C(=O)c1c[nH]c2cc(CO)ccc12 + hydrogen atom ([H])     96.6
N-H   CC(=O)C1=C[N]c2cc(CO)ccc21 + hydrogen atom ([H])         93.3
C-C   methyl radical ([CH3]) + O=[C]c1c[nH]c2cc(CO)ccc12       84.1
C-H   CC(=O)c1c[nH]c2cc([CH]O)ccc12 + hydrogen atom ([H])      82.5
C-O   [CH2]c1ccc2c(C(C)=O)c[nH]c2c1 + hydroxyl radical ([OH])  80.9

## COOC

bond  radicals formed                                  enthalpy of homolysis (kcal/mol)
C-O   methyl radical ([CH3]) + CO[O]                   66.6
O-O   methoxy radical (C[O]) + methoxy radical (C[O])  38.2

## CCN(O)c1ncncn1

bond  radicals formed                             enthalpy of homolysis (kcal/mol)
C-H   CCN(O)c1n[c]ncn1 + hydrogen atom ([H])      107.8
C-H   [CH2]CN(O)c1ncncn1 + hydrogen atom ([H])    103.0
C-H   C[CH]N(O)c1ncncn1 + hydrogen atom ([H])     91.6
C-N   CC[N]O + [c]1ncncn1                         89.6
C-C   methyl radical ([CH3]) + [CH2]N(O)c1ncncn1  82.4
O-H   CCN([O])c1ncncn1 + hydrogen atom ([H])      79.1
C-N   ethyl radical ([CH2]C) + O[N]c1ncncn1       71.6
N-O   CC[N]c1ncncn1 + hydroxyl radical ([OH])     66.5